Computed enthalpies of isomers (gas phase, 298.15 K, from a machine-learned potential, ±0.011 eV):

**C13H14F3N**

isomer,relative enthalpy (eV)
NC/C(=C\c1ccc(C(F)(F)F)cc1)C1CC1,0.000
NC/C(=C/c1ccc(C(F)(F)F)cc1)C1CC1,0.011

**C14H14F2**

isomer,relative enthalpy (eV)
FC(F)/C=C/C=C/C=C/Cc1ccccc1,0.000
FC(F)/C=C/C=C/C=C\Cc1ccccc1,0.069
FC(F)/C=C/C=C\C=C\Cc1ccccc1,0.087
FC(F)/C=C/C=C\C=C/Cc1ccccc1,0.143

**C7H13FS**

isomer,relative enthalpy (eV)
CS[C@@H]1[C@@H](CF)C[C@H]1C,0.000
CS[C@@H]1[C@@H](CF)C[C@@H]1C,0.041
CS[C@@H]1[C@H](CF)C[C@H]1C,0.070
CS[C@@H]1[C@H](CF)C[C@@H]1C,0.077

**C8H8N4O3**

isomer,relative enthalpy (eV)
COC(=O)/C(=C/C=N/O)c1ccnnn1,0.000
COC(=O)/C(=C\C=N\O)c1ccnnn1,0.044
COC(=O)/C(=C/C=N\O)c1ccnnn1,0.074
COC(=O)/C(=C\C=N/O)c1ccnnn1,0.119